**Conformers of O=[N+]([O-])[C@H]1N(B(O)O/C=N\O)C[C@H](Sc2ccoc2)CN1C(F)F, computed (gas phase, atoms numbered as in the SMILES, hydrogens last, from a machine-learned potential, ±0.1 kcal/mol)**

conformer	shape	energy above the lowest (kcal/mol)
1	O1-N2-C4-N5 -47°; C4-N5-B6-O7 -177°; N5-B6-O7-H26 2°; N5-B6-O8-C9 -177°; B6-O8-C9-N10 -176°	0.00
2	O1-N2-C4-N5 124°; C4-N5-B6-O7 -175°; N5-B6-O7-H26 2°; N5-B6-O8-C9 -177°; B6-O8-C9-N10 -174°; hydrogen bond O11-H···O1 2.25 Å	1.03
3	O1-N2-C4-N5 92°; C4-N5-B6-O7 -15°; N5-B6-O7-H26 9°; N5-B6-O8-C9 179°; B6-O8-C9-N10 176°; N2 on C4 equatorial; B6 on N5 axial; S14 on C13 equatorial; C22 on N21 equatorial; hydrogen bond O7-H···O3 1.85 Å	5.56
4	O1-N2-C4-N5 -91°; C4-N5-B6-O7 -16°; N5-B6-O7-H26 -16°; N5-B6-O8-C9 175°; B6-O8-C9-N10 -176°; N2 on C4 equatorial; B6 on N5 equatorial; S14 on C13 equatorial; C22 on N21 equatorial; hydrogen bond O7-H···O3 2.04 Å	6.53
5	O1-N2-C4-N5 145°; C4-N5-B6-O7 176°; N5-B6-O7-H26 -8°; N5-B6-O8-C9 -166°; B6-O8-C9-N10 66°; N2 on C4 equatorial; B6 on N5 equatorial; S14 on C13 equatorial; C22 on N21 axial	13.45